Calculated enthalpies of homolysis (isolated molecules, 298.15 K, some bonds left out, machine-learned potential, ±0.5 kcal/mol)

C=CCNC(=O)COO:

{"bond": "C-C", "radicals_formed": "vinyl radical, [CH]=C + [CH2]NC(=O)COO", "enthalpy_of_homolysis_kcal_per_mol": 93.6}
{"bond": "C-N", "radicals_formed": "allyl radical, [CH2]C=C + [NH]C(=O)COO", "enthalpy_of_homolysis_kcal_per_mol": 82.4}
{"bond": "C-N", "radicals_formed": "C=CC[NH] + O=[C]COO", "enthalpy_of_homolysis_kcal_per_mol": 98.4}
{"bond": "C-O", "radicals_formed": "[CH2]C(=O)NCC=C + [O]O", "enthalpy_of_homolysis_kcal_per_mol": 67.0}
{"bond": "O-O", "radicals_formed": "C=CCNC(=O)C[O] + hydroxyl radical, [OH]", "enthalpy_of_homolysis_kcal_per_mol": 43.5}
{"bond": "C-H", "radicals_formed": "[CH]=CCNC(=O)COO + hydrogen atom, [H]", "enthalpy_of_homolysis_kcal_per_mol": 111.7}
{"bond": "C-H", "radicals_formed": "C=[C]CNC(=O)COO + hydrogen atom, [H]", "enthalpy_of_homolysis_kcal_per_mol": 109.5}
{"bond": "C-H", "radicals_formed": "C=C[CH]NC(=O)COO + hydrogen atom, [H]", "enthalpy_of_homolysis_kcal_per_mol": 79.4}
{"bond": "N-H", "radicals_formed": "C=CC[N]C(=O)COO + hydrogen atom, [H]", "enthalpy_of_homolysis_kcal_per_mol": 108.8}
{"bond": "O-H", "radicals_formed": "C=CCNC(=O)CO[O] + hydrogen atom, [H]", "enthalpy_of_homolysis_kcal_per_mol": 87.6}

C#CC=CNCC=C:

{"bond": "C-C", "radicals_formed": "[C]#C + [CH]=CNCC=C", "enthalpy_of_homolysis_kcal_per_mol": 142.8}
{"bond": "C-N", "radicals_formed": "[CH]=CC#C + C=CC[NH]", "enthalpy_of_homolysis_kcal_per_mol": 105.9}
{"bond": "C-N", "radicals_formed": "C#CC=C[NH] + allyl radical, [CH2]C=C", "enthalpy_of_homolysis_kcal_per_mol": 55.1}
{"bond": "C-C", "radicals_formed": "C#CC=CN[CH2] + vinyl radical, [CH]=C", "enthalpy_of_homolysis_kcal_per_mol": 91.4}
{"bond": "C-H", "radicals_formed": "[C]#CC=CNCC=C + hydrogen atom, [H]", "enthalpy_of_homolysis_kcal_per_mol": 117.3}
{"bond": "C-H", "radicals_formed": "C#C[C]=CNCC=C + hydrogen atom, [H]", "enthalpy_of_homolysis_kcal_per_mol": 105.2}
{"bond": "C-H", "radicals_formed": "C#CC=[C]NCC=C + hydrogen atom, [H]", "enthalpy_of_homolysis_kcal_per_mol": 109.1}
{"bond": "N-H", "radicals_formed": "C#CC=C[N]CC=C + hydrogen atom, [H]", "enthalpy_of_homolysis_kcal_per_mol": 84.2}
{"bond": "C-H", "radicals_formed": "C#CC=CN[CH]C=C + hydrogen atom, [H]", "enthalpy_of_homolysis_kcal_per_mol": 76.8}
{"bond": "C-H", "radicals_formed": "C#CC=CNC[C]=C + hydrogen atom, [H]", "enthalpy_of_homolysis_kcal_per_mol": 108.2}
{"bond": "C-H", "radicals_formed": "[CH]=CCNC=CC#C + hydrogen atom, [H]", "enthalpy_of_homolysis_kcal_per_mol": 112.1}

ONC1CCCNC(O)CC1:

{"bond": "N-O", "radicals_formed": "hydroxyl radical, [OH] + [NH]C1CCCNC(O)CC1", "enthalpy_of_homolysis_kcal_per_mol": 62.8}
{"bond": "C-N", "radicals_formed": "[NH]O + OC1CC[CH]CCCN1", "enthalpy_of_homolysis_kcal_per_mol": 66.4}
{"bond": "C-O", "radicals_formed": "ONC1CC[CH]NCCC1 + hydroxyl radical, [OH]", "enthalpy_of_homolysis_kcal_per_mol": 90.9}
{"bond": "O-H", "radicals_formed": "[O]NC1CCCNC(O)CC1 + hydrogen atom, [H]", "enthalpy_of_homolysis_kcal_per_mol": 74.0}
{"bond": "N-H", "radicals_formed": "O[N]C1CCCNC(O)CC1 + hydrogen atom, [H]", "enthalpy_of_homolysis_kcal_per_mol": 81.3}
{"bond": "C-H", "radicals_formed": "ON[C]1CCCNC(O)CC1 + hydrogen atom, [H]", "enthalpy_of_homolysis_kcal_per_mol": 89.6}
{"bond": "C-H", "radicals_formed": "ONC1[CH]CCNC(O)CC1 + hydrogen atom, [H]", "enthalpy_of_homolysis_kcal_per_mol": 95.2}
{"bond": "C-H", "radicals_formed": "ONC1C[CH]CNC(O)CC1 + hydrogen atom, [H]", "enthalpy_of_homolysis_kcal_per_mol": 96.3}
{"bond": "C-H", "radicals_formed": "ONC1CC[CH]NC(O)CC1 + hydrogen atom, [H]", "enthalpy_of_homolysis_kcal_per_mol": 91.8}
{"bond": "N-H", "radicals_formed": "ONC1CCC[N]C(O)CC1 + hydrogen atom, [H]", "enthalpy_of_homolysis_kcal_per_mol": 94.4}
{"bond": "C-H", "radicals_formed": "ONC1CCCN[C](O)CC1 + hydrogen atom, [H]", "enthalpy_of_homolysis_kcal_per_mol": 93.1}
{"bond": "O-H", "radicals_formed": "[O]C1CCC(NO)CCCN1 + hydrogen atom, [H]", "enthalpy_of_homolysis_kcal_per_mol": 104.4}
{"bond": "C-H", "radicals_formed": "ONC1C[CH]C(O)NCCC1 + hydrogen atom, [H]", "enthalpy_of_homolysis_kcal_per_mol": 98.0}
{"bond": "C-H", "radicals_formed": "ONC1[CH]CC(O)NCCC1 + hydrogen atom, [H]", "enthalpy_of_homolysis_kcal_per_mol": 97.2}

COCCC(=O)C=C(O)NC(C)=O:

{"bond": "C-O", "radicals_formed": "methyl radical, [CH3] + CC(=O)NC(O)=CC(=O)CC[O]", "enthalpy_of_homolysis_kcal_per_mol": 84.0}
{"bond": "C-O", "radicals_formed": "methoxy radical, C[O] + [CH2]CC(=O)C=C(O)NC(C)=O", "enthalpy_of_homolysis_kcal_per_mol": 85.6}
{"bond": "C-C", "radicals_formed": "[CH2]OC + [CH2]C(=O)C=C(O)NC(C)=O", "enthalpy_of_homolysis_kcal_per_mol": 80.7}
{"bond": "C-C", "radicals_formed": "[CH2]COC + CC(=O)NC(O)=C[C]=O", "enthalpy_of_homolysis_kcal_per_mol": 88.0}
{"bond": "C-C", "radicals_formed": "COCC[C]=O + [CH]=C(O)NC(C)=O", "enthalpy_of_homolysis_kcal_per_mol": 114.6}
{"bond": "C-O", "radicals_formed": "COCCC(=O)C=[C]NC(C)=O + hydroxyl radical, [OH]", "enthalpy_of_homolysis_kcal_per_mol": 120.8}
{"bond": "C-N", "radicals_formed": "COCCC(=O)C=C([NH])O + acetyl radical, C[C]=O", "enthalpy_of_homolysis_kcal_per_mol": 84.7}
{"bond": "C-C", "radicals_formed": "COCCC(=O)C=C(O)N[C]=O + methyl radical, [CH3]", "enthalpy_of_homolysis_kcal_per_mol": 90.8}
{"bond": "C-H", "radicals_formed": "[CH2]OCCC(=O)C=C(O)NC(C)=O + hydrogen atom, [H]", "enthalpy_of_homolysis_kcal_per_mol": 96.4}
{"bond": "C-H", "radicals_formed": "CO[CH]CC(=O)C=C(O)NC(C)=O + hydrogen atom, [H]", "enthalpy_of_homolysis_kcal_per_mol": 95.6}
{"bond": "C-H", "radicals_formed": "COC[CH]C(=O)C=C(O)NC(C)=O + hydrogen atom, [H]", "enthalpy_of_homolysis_kcal_per_mol": 92.2}
{"bond": "C-H", "radicals_formed": "COCCC(=O)[C]=C(O)NC(C)=O + hydrogen atom, [H]", "enthalpy_of_homolysis_kcal_per_mol": 117.8}
{"bond": "O-H", "radicals_formed": "COCCC(=O)C=C([O])NC(C)=O + hydrogen atom, [H]", "enthalpy_of_homolysis_kcal_per_mol": 93.7}
{"bond": "N-H", "radicals_formed": "COCCC(=O)C=C(O)[N]C(C)=O + hydrogen atom, [H]", "enthalpy_of_homolysis_kcal_per_mol": 100.0}
{"bond": "C-H", "radicals_formed": "[CH2]C(=O)NC(O)=CC(=O)CCOC + hydrogen atom, [H]", "enthalpy_of_homolysis_kcal_per_mol": 97.9}